# Reaction energies, computed (gas phase, 298.15 K, machine-learned potential, ±0.04 eV)

| reaction | reaction enthalpy (eV) |
| --- | --- |
| C#Cc1ccc2nc(NC(C)=O)[nH]c2c1 + O[N+](=O)[O-] → C#Cc1cc([N+](=O)[O-])c2nc(NC(C)=O)[nH]c2c1 + O | -1.124 |
| C#Cc1ccc2nc(NC(C)=O)[nH]c2c1 + O[N+](=O)[O-] → C#Cc1ccc2nc(NC(C)=O)[nH]c2c1[N+](=O)[O-] + O | -1.163 |
| C#Cc1ccc2nc(NC(C)=O)[nH]c2c1 + ClCl → C#Cc1cc2[nH]c(NC(C)=O)nc2cc1Cl + Cl | -1.204 |
| C#Cc1ccc2nc(NC(C)=O)[nH]c2c1 + O → C#Cc1ccc2nc(N)[nH]c2c1 + CC(=O)O | 0.231 |